Enthalpies of isomers, computed (isolated molecules, 298.15 K)

C11H16O3 (±0.01 eV):

| isomer | relative enthalpy (eV) |
| --- | --- |
| C=CO[C@@H](/C=C/OC(C)=O)C1CCC1 | 0.067 |
| C=CO[C@@H](/C=C\OC(C)=O)C1CCC1 | 0.000 |

C13H23F3N4O2S (±0.014 eV):

| isomer | relative enthalpy (eV) |
| --- | --- |
| CC(C)(C)C[C@@](C)(CO)c1nsc(O[C@H](CNN)C(F)(F)F)n1 | 0.088 |
| CC(C)(C)C[C@@](C)(CO)c1nsc(O[C@@H](CNN)C(F)(F)F)n1 | 0.000 |

C4H4FNO3 (±0.008 eV):

| isomer | relative enthalpy (eV) |
| --- | --- |
| O=C(O)[C@@H]1C(=O)N[C@@H]1F | 0.116 |
| O=C(O)[C@@H]1C(=O)N[C@H]1F | 0.000 |

C5H4BrF3 (±0.018 eV):

| isomer | relative enthalpy (eV) |
| --- | --- |
| FC(F)(F)CC#CCBr | 0.524 |
| C=C(/C=C/Br)C(F)(F)F | 0.000 |

C11H11NO3 (±0.011 eV):

| isomer | relative enthalpy (eV) |
| --- | --- |
| C=CC[C@@H]1C(=O)NC(=O)[C@@H]1c1ccco1 | 0.066 |
| C=CC[C@@H]1C(=O)NC(=O)[C@H]1c1ccco1 | 0.000 |

C13H14N4O4 (±0.04 eV):

| isomer | relative enthalpy (eV) |
| --- | --- |
| CCOc1c([N+](=O)[O-])ccc(OC)c1/N=N/c1cc[nH]c1 | 3.969 |
| CO/C=C/c1nnn([C@@H](O)NC(=O)c2ccccc2)c1O | 0.000 |